Calculated geometry and vibrations of S[C@@H]1CNCC[C@H](C#Cc2cncs2)O1, C10H12N2OS2 (isolated molecules, Å, at the energy minimum):

27
C10H12N2OS2
S 1.65 1.08 -2.37
C -0.03 0.37 -2.44
C -1.00 1.19 -1.58
N -2.33 0.65 -1.42
C -2.46 -0.37 -0.39
C -1.77 -1.70 -0.67
C -0.28 -1.60 -0.99
C 0.49 -0.98 0.09
C 1.08 -0.51 1.04
C 1.82 0.06 2.10
C 1.41 0.99 3.02
N 2.34 1.37 3.94
C 3.46 0.73 3.74
S 3.46 -0.36 2.42
O -0.08 -1.03 -2.28
H 1.74 1.13 -1.04
H -0.30 0.51 -3.49
H -1.05 2.18 -2.03
H -0.58 1.33 -0.58
H -2.71 0.33 -2.30
H -2.06 0.06 0.53
H -3.52 -0.55 -0.22
H -2.24 -2.19 -1.52
H -1.89 -2.35 0.20
H 0.10 -2.62 -1.11
H 0.42 1.42 3.04
H 4.34 0.87 4.34

Harmonic vibrations (cm^-1): 8, 33, 40, 99, 112, 144, 172, 227, 244, 267, 293, 333, 359, 372, 386, 445, 458, 499, 506, 538, 598, 611, 648, 682, 736, 746, 765, 786, 812, 864, 885, 886, 894, 906, 953, 964, 1026, 1069, 1078, 1133, 1146, 1149, 1196, 1219, 1231, 1262, 1283, 1301, 1324, 1339, 1350, 1373, 1381, 1395, 1398, 1408, 1430, 1469, 1484, 1498, 1509, 1542, 2284, 2710, 3032, 3040, 3054, 3064, 3066, 3081, 3092, 3106, 3230, 3234, 3532
Zero-point energy: 549 kJ/mol
Entropy at 298.15 K (vibrations below 60 cm^-1 counted as 60): 501.6 J/(mol K)
Rotational constants (GHz): 0.818, 0.264, 0.239